# Isomers, computed (gas phase, 298.15 K)

## C19H30N2O2S (±4 kJ/mol)

isomer                                                                ΔH relative to the lowest isomer listed (kJ/mol)
O=C[C@@H]1CS[C@@H]1CC(=O)N[C@H]1CN[C@@H]2CC[C@H]3CCCC[C@@H]3C[C@H]12  67.1
C#CCCO[C@@H]1NCCC[C@@H]1C(=O)N[C@@H]1C[C@@H]2C[C@@H]2CC[C@@H]1SC      276.7
CC[C@@H]1CS[C@H](NC(=O)c2ccc(CCO)cn2)C[C@H](C(C)C)C1                  0.0

## C10H19NO (±0.9 kJ/mol)

isomer                      ΔH relative to the lowest isomer listed (kJ/mol)
C1CC[C@@H]2COCCC[C@H]2NC1   1.7
C1CC[C@@H]2COCCC[C@@H]2NC1  0.0

## C10H8N2O4 (±3 kJ/mol)

isomer                                 ΔH relative to the lowest isomer listed (kJ/mol)
COC(=O)c1c[nH]c2cc([N+](=O)[O-])ccc12  337.3
CC(=O)Oc1ccc2c([N+](=O)[O-])c[nH]c2c1  353.2
CC(=O)Oc1cccc2cc([N+](=O)[O-])[nH]c12  361.2
CC(=O)Oc1nc2ccc(C(=O)O)cc2[nH]1        0.0
COC(=O)c1ccc2c([N+](=O)[O-])c[nH]c2c1  347.7
CC(=O)Oc1ccc2nc(C(=O)O)[nH]c2c1        14.2
COC(=O)c1ccc2nc(C(=O)O)[nH]c2c1        9.4
CC(=O)Oc1c[nH]c2cc([N+](=O)[O-])ccc12  357.3

## C12H21NO (±1 kJ/mol)

isomer                            ΔH relative to the lowest isomer listed (kJ/mol)
CC(=O)N[C@H]1CC[C@H](C2CCC2)CC1   2.2
CC(=O)N[C@H]1CC[C@@H](C2CCC2)CC1  0.0

## C4H9BN2O3S (±0.9 kJ/mol)

isomer                         ΔH relative to the lowest isomer listed (kJ/mol)
C[S@@](=O)C[C@](N)(C#N)B(O)O   5.8
C[S@@](=O)C[C@@](N)(C#N)B(O)O  0.0

## C6H9F3 (±1.7 kJ/mol)

isomer                  ΔH relative to the lowest isomer listed (kJ/mol)
FC(F)[C@@H](F)CC1CC1    88.7
FC[C@@H]1CC[C@H]1C(F)F  70.0
CC(C)/C=C/C(F)(F)F      0.0
C=C[C@@H](C)CC(F)(F)F   1.8

## C11H8F3NO2 (±3 kJ/mol)

isomer                                   ΔH relative to the lowest isomer listed (kJ/mol)
O=[N+]([O-])c1ccc(/C=C/C=C/C(F)(F)F)cc1  432.7
CC#CN(C(=O)O)c1ccc(C(F)(F)F)cc1          217.5
N#C[C@@](O)(CC=O)c1ccc(C(F)(F)F)cc1      167.1
Nc1ccc(-c2ccc(OC(F)(F)F)o2)cc1           155.3
C#CCN(C(=O)O)c1ccc(C(F)(F)F)cc1          216.3
O=C1C[C@@H](c2ccc(C(F)(F)F)cc2)C(=O)N1   0.0

## C11H10F3NO (±1.1 kJ/mol)

isomer                                       ΔH relative to the lowest isomer listed (kJ/mol)
FC(F)(F)c1ccc([C@@H]2N[C@H]2[C@H]2CO2)cc1    0.0
FC(F)(F)c1ccc([C@@H]2N[C@@H]2[C@H]2CO2)cc1   9.0
FC(F)(F)c1ccc([C@@H]2N[C@H]2[C@@H]2CO2)cc1   3.1
FC(F)(F)c1ccc([C@@H]2N[C@@H]2[C@@H]2CO2)cc1  9.3